Computed positions (Å), a relaxed molecule. Atoms in the order of the SMILES, hydrogens last

## O=C(O)CCCCc1ccco1

atom	x (Å)	y (Å)	z (Å)
O1	-1.49	-2.14	2.58
C2	-0.71	-2.75	1.90
O3	-0.19	-3.94	2.28
C4	-0.19	-2.33	0.55
C5	-0.52	-0.89	0.21
C6	0.27	0.11	1.04
C7	-0.06	1.56	0.70
C8	0.24	1.90	-0.72
C9	-0.52	2.29	-1.77
C10	0.37	2.42	-2.89
C11	1.60	2.09	-2.43
O12	1.54	1.77	-1.11
H13	-0.59	-4.15	3.13
H14	-0.63	-3.02	-0.17
H15	0.88	-2.52	0.52
H16	-1.59	-0.72	0.36
H17	-0.31	-0.72	-0.85
H18	0.07	-0.06	2.10
H19	1.34	-0.06	0.89
H20	-1.12	1.75	0.87
H21	0.50	2.23	1.36
H22	-1.58	2.46	-1.75
H23	0.12	2.71	-3.90
H24	2.57	2.04	-2.89